**Isomers, calculated (gas phase, 298.15 K)**

C11H12NP (±0.01 eV):

isomer,relative enthalpy (eV)
CP(C)c1cccc(/C=C\C#N)c1,0.000
CP(C)c1cccc(/C=C/C#N)c1,0.006

C14H19NO (±0.011 eV):

isomer,relative enthalpy (eV)
NC[C@H]1C[C@@H](Cc2ccccc2)CCC1=O,0.000
NC[C@H]1C[C@H](Cc2ccccc2)CCC1=O,0.067

C14H20O (±0.011 eV):

isomer,relative enthalpy (eV)
CC(C)[C@H]1CCC[C@@H](c2ccccc2)O1,0.000
CC(C)[C@H]1CCC[C@H](c2ccccc2)O1,0.076

C10H16S (±0.009 eV):

isomer,relative enthalpy (eV)
C#C[C@H]1C[C@@H](CC)CC[C@@H]1S,0.000
C#C[C@H]1C[C@H](CC)CC[C@H]1S,0.003
C#C[C@H]1C[C@@H](CC)CC[C@H]1S,0.042
C#C[C@H]1C[C@H](CC)CC[C@@H]1S,0.066

C5H9N3O2S (±0.009 eV):

isomer,relative enthalpy (eV)
N#C[C@H]1CC[C@H](S(N)(=O)=O)N1,0.000
N#C[C@H]1CC[C@@H](S(N)(=O)=O)N1,0.019

C6H10N2O2 (±0.02 eV):

isomer,relative enthalpy (eV)
C=C[C@H](N)O/C=C/C(N)=O,0.000
CC(=O)NC/N=C/[C@H]1CO1,0.603

C5H8O3S (±0.008 eV):

isomer,relative enthalpy (eV)
CS(=O)(=O)C/C=C/C=O,0.000
CS(=O)(=O)C/C=C\C=O,0.061

C21H24N2O (±0.015 eV):

isomer,relative enthalpy (eV)
C=C[C@]1(C#N)C[C@H](C(=O)c2cccc(C)c2)C[C@H]1/C=N/C1CCC1,0.000
C=C[C@]1(C#N)C[C@H](C(=O)c2cccc(C)c2)C[C@H]1/C=N\C1CCC1,0.132
C=C[C@]1(C#N)C[C@H](C(=O)c2cccc(C)c2)C[C@@H]1/C=N\C1CCC1,0.188
C=C[C@]1(C#N)C[C@@H](C(=O)c2cccc(C)c2)C[C@H]1/C=N\C1CCC1,0.232